Conformers of CCCSSCCN, computed (isolated molecules, atoms numbered as in the SMILES, hydrogens last, from a machine-learned potential, ±0.1 kcal/mol)

conformer: shape | energy above the lowest (kcal/mol)
- 1: C1-C2-C3-S4 -64°; C2-C3-S4-S5 -66°; C3-S4-S5-C6 -85°; S4-S5-C6-C7 -66°; S5-C6-C7-N8 -63° | 0.00
- 2: C1-C2-C3-S4 -180°; C2-C3-S4-S5 66°; C3-S4-S5-C6 94°; S4-S5-C6-C7 -67°; S5-C6-C7-N8 -61° | 0.05
- 3: C1-C2-C3-S4 180°; C2-C3-S4-S5 -69°; C3-S4-S5-C6 -86°; S4-S5-C6-C7 -68°; S5-C6-C7-N8 -61° | 0.22
- 4: C1-C2-C3-S4 -178°; C2-C3-S4-S5 179°; C3-S4-S5-C6 94°; S4-S5-C6-C7 -65°; S5-C6-C7-N8 -63° | 0.79
- 5: C1-C2-C3-S4 -67°; C2-C3-S4-S5 180°; C3-S4-S5-C6 -86°; S4-S5-C6-C7 -68°; S5-C6-C7-N8 -64° | 0.97